# Proton affinities of OB(O)C=CC1CC1Oc1ccccc1, computed (isolated molecules, 298.15 K, from a machine-learned potential, ±0.6 kcal/mol)

ion formed,atom,proton affinity (kcal/mol)
OB([OH2+])C=CC1CC1Oc1ccccc1,O,196.5
OB(O)C=CC1CC1[OH+]c1ccccc1,O,195.8